C60 fullerenes with a closed shell (from a machine-learned potential, ±17 kJ/mol), calculated:

| cage | pairs of pentagons that share an edge | roundness (shortest over longest axis) | energy above the lowest C60 cage with a closed shell (kJ/mol) |
| --- | --- | --- | --- |
| C60 no. 1241 | 8 | 0.71 | 745 |
| C60 no. 689 | 9 | 0.74 | 799 |
| C60 no. 1381 | 8 | 0.62 | 814 |
| C60 no. 753 | 9 | 0.70 | 836 |

---

Isomers of C52 with a closed shell (machine-learned potential, ±4 kcal/mol):

cage,pairs of pentagons that share an edge,roundness (shortest over longest axis),energy above the lowest C52 cage with a closed shell (kcal/mol)
C52 no. 170,10,0.69,107.6
C52 no. 11,12,0.59,147.9
C52 no. 114,12,0.56,169.0
C52 no. 59,11,0.62,151.1
C52 no. 291,9,0.76,89.3
C52 no. 331,8,0.75,82.4
C52 no. 150,9,0.71,77.3
C52 no. 325,7,0.76,41.2
C52 no. 392,8,0.72,72.8
C52 no. 77,12,0.68,159.0
C52 no. 98,10,0.73,105.7
C52 no. 268,8,0.79,71.4
C52 no. 187,10,0.71,100.3
C52 no. 148,9,0.68,99.3
C52 no. 207,9,0.69,101.4
C52 no. 247,10,0.68,118.3
C52 no. 107,11,0.78,106.2
C52 no. 80,10,0.70,104.6
C52 no. 405,7,0.80,49.3
C52 no. 355,10,0.66,143.1
C52 no. 86,10,0.68,105.8
C52 no. 117,11,0.63,149.8
C52 no. 153,10,0.70,107.2
C52 no. 110,10,0.63,114.8
C52 no. 14,13,0.55,181.1
C52 no. 362,10,0.64,143.8
C52 no. 92,9,0.73,78.2
C52 no. 388,8,0.71,67.6
C52 no. 1,16,0.50,233.4
C52 no. 121,10,0.65,124.4